Calculated bond dissociation enthalpy by substituent (isolated molecules, 298.15 K, from a machine-learned potential, ±2 kJ/mol):

substituent: molecule, product, bond dissociation enthalpy (kJ/mol)
- H: CC(=O)CC1CCC1, C[C]=O + [CH2]C1CCC1, 346
- methoxy: COCC(=O)CC1CCC1, COC[C]=O + [CH2]C1CCC1, 348
- 4-methylphenyl: Cc1ccc(CC(=O)CC2CCC2)cc1, Cc1ccc(C[C]=O)cc1 + [CH2]C1CCC1, 352
- difluoromethyl: O=C(CC(F)F)CC1CCC1, O=[C]CC(F)F + [CH2]C1CCC1, 355
- carbamoyl: NC(=O)CC(=O)CC1CCC1, NC(=O)C[C]=O + [CH2]C1CCC1, 355
- hydroxy: O=C(CO)CC1CCC1, O=[C]CO + [CH2]C1CCC1, 360

- 2-thienyl: CS(=O)COCOCc1cccs1, CS(=O)COC[O] + [CH2]c1cccs1, 288
- 4-methylphenyl: Cc1ccc(COCOCS(C)=O)cc1, [CH2]c1ccc(C)cc1 + CS(=O)COC[O], 295
- dimethylamino: CN(C)COCOCS(C)=O, [CH2]N(C)C + CS(=O)COC[O], 333
- carbamoyl: CS(=O)COCOCC(N)=O, CS(=O)COC[O] + [CH2]C(N)=O, 337
- H: COCOCS(C)=O, [CH3] + CS(=O)COC[O], 342
- aminomethyl: CS(=O)COCOCCN, CS(=O)COC[O] + [CH2]CN, 353
- acetoxy: CC(=O)OCOCOCS(C)=O, [CH2]OC(C)=O + CS(=O)COC[O], 365